# Enthalpies of isomers, computed (gas phase, 298.15 K)

## C13H12O2 (±3 kJ/mol)

| isomer | enthalpy above the lowest of these (kJ/mol) |
| --- | --- |
| C#CC(=O)CCC(=O)Cc1ccccc1 | 53 |
| C#C[C@H]1C[C@H](Cc2ccccc2)C(=O)O1 | 7 |
| C#C[C@H]1CC[C@H](Oc2ccccc2)C1=O | 90 |
| C#C[C@H]1C[C@H](Cc2ccccc2)OC1=O | 0 |

## C12H9F3O (±1.1 kJ/mol)

| isomer | enthalpy above the lowest of these (kJ/mol) |
| --- | --- |
| C=C/C=C/C(=O)c1ccc(C(F)(F)F)cc1 | 0 |
| C=C/C=C\C(=O)c1ccc(C(F)(F)F)cc1 | 8 |

## C6H11NO3S (±2 kJ/mol)

| isomer | enthalpy above the lowest of these (kJ/mol) |
| --- | --- |
| CC(=O)NC[C@H](S)OC(C)=O | 0 |
| COC(=O)CC(=O)N(C)CS | 56 |
| CS(=O)(=O)C/C=C\C(=O)CN | 172 |
| C[S@](=O)CC(=N)OC[C@H]1CO1 | 305 |
| CSCN(C)C(=O)CC(=O)O | 13 |
| C/N=C(\CS(C)(=O)=O)C(C)=O | 158 |

## C10H12O2 (±0.9 kJ/mol)

| isomer | enthalpy above the lowest of these (kJ/mol) |
| --- | --- |
| CC#C[C@H]1CCC=C[C@H]1C(=O)O | 2 |
| CC#C[C@H]1CCC=C[C@@H]1C(=O)O | 0 |

## C8H12OSi (±0.8 kJ/mol)

| isomer | enthalpy above the lowest of these (kJ/mol) |
| --- | --- |
| C#CC[C@H]1CC[C@@H]([SiH3])C1=O | 0 |
| C#CC[C@H]1CC[C@H]([SiH3])C1=O | 1 |

## C5H9NO5S (±0.9 kJ/mol)

| isomer | enthalpy above the lowest of these (kJ/mol) |
| --- | --- |
| C[S@](=O)CC(=O)C[C@H](O)[N+](=O)[O-] | 8 |
| C[S@](=O)CC(=O)C[C@@H](O)[N+](=O)[O-] | 0 |